Isomers, calculated (gas phase, 298.15 K, from a machine-learned potential, ±0.3 kcal/mol)

C14H26N4O2

| isomer | relative enthalpy (kcal/mol) |
| --- | --- |
| CC(=O)N[C@]1(C(N)=O)CCCN[C@@H]1C[C@H]1CCCNC1 | 0.0 |
| CC(=O)N[C@]1(C(N)=O)CCCN[C@@H]1C[C@@H]1CCCNC1 | 3.2 |
| CC(=O)N[C@]1(C(N)=O)CCCN[C@H]1C[C@@H]1CCCNC1 | 0.9 |
| CC(=O)N[C@]1(C(N)=O)CCCN[C@H]1C[C@H]1CCCNC1 | 1.1 |

C16H22N4O

| isomer | relative enthalpy (kcal/mol) |
| --- | --- |
| c1cc(CCC[C@H]2CCN[C@@H]3OCC[C@@H]23)c2[nH]nnc2c1 | 5.9 |
| c1cc(CCC[C@H]2CCN[C@H]3OCC[C@H]23)c2[nH]nnc2c1 | 3.3 |
| c1cc(CCC[C@H]2CCN[C@@H]3OCC[C@H]23)c2[nH]nnc2c1 | 1.4 |
| c1cc(CCC[C@H]2CCN[C@H]3OCC[C@@H]23)c2[nH]nnc2c1 | 0.0 |

C17H32ClN2OP

| isomer | relative enthalpy (kcal/mol) |
| --- | --- |
| C[C@H]([C@@H]1C[C@](N)(Cl)C1)[C@@]1(P(C)C)CC[C@@H](O[C@@H]2CCNC2)C1 | 0.2 |
| C[C@H]([C@@H]1C[C@](N)(Cl)C1)[C@@]1(P(C)C)CC[C@H](O[C@@H]2CCNC2)C1 | 0.6 |
| C[C@H]([C@@H]1C[C@](N)(Cl)C1)[C@]1(P(C)C)CC[C@H](O[C@H]2CCNC2)C1 | 0.0 |
| C[C@H]([C@@H]1C[C@](N)(Cl)C1)[C@]1(P(C)C)CC[C@@H](O[C@H]2CCNC2)C1 | 0.3 |

C7H8N2O3S

| isomer | relative enthalpy (kcal/mol) |
| --- | --- |
| O=C(O)CNC(=O)Nc1cccs1 | 6.0 |
| NC(=O)N[C@H](C(=O)O)c1cccs1 | 0.0 |
| COC(=O)NC(=O)Nc1cccs1 | 3.3 |
| CC(=O)NN(C(=O)O)c1cccs1 | 28.8 |
| NC(=O)[C@H](Nc1cccs1)C(=O)O | 7.1 |
| CC(=O)ONC(=S)Nc1ccco1 | 67.9 |